Calculated positions (Å), relaxed molecules. Atoms in the order of the SMILES, hydrogens last

## N#CC[C@H](CCc1ccccc1)N=O

Double bond: N13=O14
Triple bond: N1#C2
Aromatic bonds: C7:C8, C7:C12, C8:C9, C9:C10, C10:C11, C11:C12

Angles: N1–C2–C3 178°, C2–C3–C4 110°, C3–C4–C5 117°, C3–C4–N13 113°, C5–C4–N13 107°, C4–C5–C6 116°, C5–C6–C7 115°, C6–C7–C8 121°, C6–C7–C12 121°, C8–C7–C12 119°, C7–C8–C9 121°, C8–C9–C10 120°, C9–C10–C11 120°, C10–C11–C12 120°, C7–C12–C11 121°, C4–N13–O14 115°

C4 [C@H]: H17, C5, N13 anticlockwise seen from C3

atom x y z
N1 3.239 1.025 -0.284
C2 2.538 0.108 -0.349
C3 1.633 -1.031 -0.476
C4 0.887 -0.964 -1.807
C5 0.053 0.294 -2.075
C6 -1.238 0.428 -1.261
C7 -1.040 0.534 0.229
C8 -1.585 -0.418 1.089
C9 -1.370 -0.344 2.462
C10 -0.604 0.687 2.992
C11 -0.063 1.649 2.144
C12 -0.284 1.574 0.774
N13 -0.015 -2.133 -2.022
O14 -0.042 -2.920 -1.108
H15 2.213 -1.951 -0.425
H16 0.945 -1.032 0.367
H17 1.607 -1.052 -2.626
H18 0.696 1.160 -1.914
H19 -0.210 0.289 -3.133
H20 -1.892 -0.418 -1.477
H21 -1.757 1.319 -1.620
H22 -2.171 -1.231 0.680
H23 -1.797 -1.093 3.114
H24 -0.431 0.743 4.057
H25 0.534 2.454 2.547
H26 0.150 2.321 0.124

## COCC(=O)OCO

Double bond: C4=O5

Angles: C1–O2–C3 113°, O2–C3–C4 114°, C3–C4–O5 126°, C3–C4–O6 110°, O5–C4–O6 124°, C4–O6–C7 114°, O6–C7–O8 112°

atom x y z
C1 1.364 2.246 -0.292
O2 1.748 1.245 0.632
C3 0.666 0.528 1.132
C4 0.088 -0.467 0.145
O5 0.459 -0.631 -0.990
O6 -0.919 -1.150 0.708
C7 -1.502 -2.144 -0.155
O8 -2.176 -1.583 -1.220
H9 0.657 2.943 0.169
H10 0.918 1.810 -1.185
H11 2.268 2.782 -0.565
H12 1.007 -0.033 2.002
H13 -0.150 1.183 1.459
H14 -0.701 -2.809 -0.477
H15 -2.221 -2.659 0.468
H16 -1.506 -1.261 -1.832